**Calculated geometry and vibrations of NS(=O)(=O)/C(=N\O)c1cn[nH]n1, C3H5N5O3S (isolated molecules, Å, at the energy minimum)**

Harmonic vibrations (cm^-1): 45, 74, 120, 148, 234, 255, 279, 327, 360, 368, 451, 466, 488, 529, 537, 600, 633, 705, 713, 723, 738, 884, 903, 930, 995, 1056, 1082, 1111, 1161, 1197, 1230, 1249, 1368, 1410, 1415, 1497, 1532, 1564, 1598, 1599, 3296, 3494, 3501, 3631, 3678
Zero-point energy: 3.111 eV
Entropy at 298.15 K (vibrations below 60 cm^-1 counted as 60): 425.5 J/(mol K)
Rotational constants (GHz): 1.480, 0.673, 0.514

17
NS(=O)(=O)/C(=N\O)c1cn[nH]n1 C3H5N5O3S
N -2.2624 0.4098 0.5958
S -0.9043 0.7108 1.4197
O -0.5480 2.0631 1.1881
O -1.1128 0.2025 2.7453
C 0.3761 -0.3038 0.6915
N 1.1236 -1.1609 1.2953
O 0.9831 -1.4063 2.6184
C 0.6500 -0.1034 -0.7322
C 1.8010 -0.4344 -1.4657
N 1.6125 -0.0719 -2.7303
N 0.3972 0.4463 -2.7239
N -0.2326 0.4586 -1.5627
H -2.1685 0.6404 -0.3870
H -2.6451 -0.5075 0.7746
H 0.2377 -0.8744 2.9625
H 2.7122 -0.8955 -1.1351
H -0.0197 0.8266 -3.5543